Isomers (calculated, gas phase, 298.15 K, from a machine-learned potential, ±0.4 kcal/mol)

C13H19N7O2

| isomer | relative enthalpy (kcal/mol) |
| --- | --- |
| O=C(N[C@@H]1C[C@@H]2NCNC[C@H]2N1)c1cccnc1N/C=N\O | 0.0 |
| O=C(N[C@@H]1C[C@H]2NCNC[C@@H]2N1)c1cccnc1N/C=N\O | 2.1 |
| O=C(N[C@@H]1C[C@@H]2NCNC[C@@H]2N1)c1cccnc1N/C=N/O | 3.2 |
| O=C(N[C@@H]1C[C@H]2NCNC[C@@H]2N1)c1cccnc1N/C=N/O | 6.2 |

C9H11F3O

| isomer | relative enthalpy (kcal/mol) |
| --- | --- |
| OCC[C@H]1C=C[C@@H](C(F)(F)F)C=C1 | 0.0 |
| C=C[C@@H](C=O)C[C@@H](C=C)C(F)(F)F | 11.7 |
| O=C(/C=C/C(F)(F)F)CC1CCC1 | 12.5 |
| C=C(C)[C@@H]1C[C@@H]1/C=C\OC(F)(F)F | 24.5 |
| C=CCC(=C)CO/C=C/C(F)(F)F | 28.2 |